**Geometry, calculated (isolated molecules, Å, at the energy minimum)**

22
C7H12N2O
C 0.580 -0.957 -1.434
H 0.000 2.157 -0.345
H -1.431 0.528 0.830
N -0.021 -0.550 -0.175
H 1.899 0.543 3.685
H 1.178 -1.850 -1.281
C -0.836 1.687 -0.862
H -2.563 -1.292 -0.444
C 1.769 0.105 2.712
C 0.824 -0.362 0.876
N 0.613 0.319 1.964
C 2.619 -0.680 2.027
C -2.364 -0.320 -0.890
C -1.181 0.352 -0.214
H -3.249 0.304 -0.772
H -1.689 2.362 -0.815
O 2.021 -0.991 0.820
H -0.572 1.555 -1.913
H -0.210 -1.193 -2.140
H -2.202 -0.454 -1.960
H 3.597 -1.084 2.197
H 1.219 -0.181 -1.865
SMILES: CC(C)N(C)c1ncco1

27
C9H13F2N3
C 2.049 -1.183 -1.291
H -0.648 2.399 2.998
N -2.153 0.602 -0.020
H 2.707 -1.952 -0.890
C -0.216 1.305 1.210
C -1.048 1.850 2.158
H -1.547 -0.938 -2.049
H 2.591 -0.239 -1.312
N -0.054 0.049 -0.876
C -2.423 1.723 1.966
C -0.826 0.634 0.127
H -0.194 -2.761 -1.384
H 0.641 -3.153 0.116
C 1.264 1.530 1.283
C 0.799 -1.076 -0.433
F 1.516 2.771 1.771
H -3.133 2.122 2.675
C -0.762 -0.185 -2.130
N -2.952 1.153 0.892
H -0.899 -2.287 0.166
H -1.226 0.743 -2.452
H 1.751 1.432 0.316
C 0.036 -2.397 -0.383
H 1.805 -1.460 -2.316
F 1.848 0.655 2.152
H 1.109 -0.844 0.584
H -0.037 -0.493 -2.879
SMILES: CC(C)N(C)c1nnccc1C(F)F

48
C15H25N5O2S
C 1.934 1.362 -0.622
H -2.142 -1.586 1.560
H -1.342 0.252 -2.241
H 4.585 1.356 2.259
H 1.355 0.950 -1.450
H -0.582 -3.149 -1.881
C -1.720 0.382 -1.228
H -0.068 0.689 1.042
H 0.273 -4.273 0.925
H -0.209 -2.878 1.885
H 2.951 1.521 -0.986
C -3.187 0.681 -1.280
H 0.624 -0.702 1.840
H 0.311 2.619 0.094
C -4.093 0.057 -0.398
H 1.379 3.388 -1.064
H 0.973 -2.388 -2.230
H 2.627 0.042 2.524
N -5.397 0.250 -0.469
N 4.151 0.997 1.415
H 1.521 -2.330 0.165
C -1.441 -0.851 -0.376
H 5.166 -0.240 0.391
N -5.859 1.095 -1.392
O 4.747 -0.305 1.251
H -1.266 -3.487 0.600
H 3.173 3.515 0.652
H 0.905 -4.005 -1.508
C 2.136 3.345 0.936
C -2.304 -0.753 0.884
O -3.697 -0.810 0.552
N -0.010 -1.014 -0.166
N -3.654 1.521 -2.185
H 1.702 4.298 1.237
C 0.440 -3.019 -1.522
C -4.983 1.694 -2.184
H -2.114 0.180 1.421
H -5.395 2.381 -2.908
C 0.573 -0.176 0.875
C -0.228 -3.306 0.883
H 2.529 -0.548 0.116
S 2.096 2.318 2.430
H -1.795 -1.728 -0.922
C 1.971 0.313 0.492
C 2.737 0.784 1.725
C 0.473 -2.401 -0.131
C 1.357 2.713 -0.205
H -1.201 1.246 -0.804
SMILES: CC(C)N(C[C@H]1CCCS[C@@H]1NO)[C@H]1COc2nncnc2C1

48
C15H25N5O2S
H 3.237 2.240 0.481
H -2.719 1.662 -0.024
C 2.224 -0.987 -1.776
H 1.728 2.786 1.218
C -2.293 1.758 0.981
H 1.280 0.453 2.006
H -0.551 -4.478 -2.477
H 2.665 -1.596 -0.994
H -0.655 1.004 -0.943
C 3.061 -0.416 1.292
H -2.156 -0.796 0.007
H 2.662 -1.429 1.262
H -4.168 2.359 1.823
N 0.802 -2.946 -2.135
H -3.016 1.754 3.012
N -1.377 -2.709 -3.068
C -4.048 0.220 1.935
C 1.948 0.612 1.161
H 0.874 2.132 -2.207
H -4.486 0.044 0.950
H -1.150 -3.443 1.317
O -1.015 -2.884 0.549
H -4.836 0.107 2.677
H 3.022 2.149 2.221
C -3.408 1.595 2.006
H -1.887 2.770 1.050
O 0.013 0.470 -2.945
N -1.218 -1.387 -3.182
N 1.114 0.376 -0.037
H 2.810 0.985 -1.148
C 1.194 1.125 -2.461
C -1.650 -0.674 0.975
H 3.565 -0.279 2.248
N -0.576 -1.643 1.126
C 2.510 2.031 1.267
C -0.380 -3.416 -2.561
H 2.941 -0.930 -2.600
H 1.909 1.188 -3.283
C -0.134 1.146 0.001
C -0.072 -0.867 -2.795
H 0.051 2.225 0.097
C 1.880 0.428 -1.296
C 0.968 -1.644 -2.249
S -2.842 -1.071 2.293
C -1.131 0.760 1.105
H -0.687 0.867 2.097
H 0.180 -1.342 0.513
H 3.814 -0.308 0.510
SMILES: CC(C)N(C[C@H]1CCCS[C@@H]1NO)[C@@H]1COc2nncnc2C1

50
C16H28N4O2
H -3.928 -3.261 1.590
H -1.457 -1.165 3.487
H -3.954 -2.238 0.151
H 0.816 -1.936 0.248
C -3.180 0.796 1.570
C -2.410 -1.605 3.199
H -0.805 1.197 -2.094
C 2.295 0.205 0.995
O 0.544 -0.265 -1.718
C -3.876 -2.230 1.239
O -0.722 0.825 -0.087
H 1.958 -2.695 -0.858
C -1.814 -0.100 -0.157
C -3.864 2.824 1.850
H 3.105 -1.776 -2.522
H 4.080 1.521 -0.947
N -2.907 2.084 1.212
H 2.796 1.168 0.914
H 1.240 0.373 1.206
H -2.533 0.289 -0.891
N -4.663 2.056 2.529
H -3.215 -1.052 3.674
H 1.854 1.408 -2.995
N -4.234 0.744 2.346
H -2.438 -2.635 3.553
H -3.939 3.893 1.774
H 0.717 2.973 -1.638
H -1.448 -1.069 -0.491
C 1.966 -0.123 -1.607
H -2.076 2.381 0.730
H 4.000 2.409 -2.466
H 3.564 -0.797 -0.379
H 4.925 -0.266 -2.250
H 2.728 -0.315 1.850
H -4.718 -1.676 1.647
C 2.154 1.349 -1.941
H 1.240 2.205 -0.133
C 2.486 -0.660 -0.249
H 2.370 -2.516 0.850
N -2.384 -0.240 1.141
H -1.735 -2.163 1.262
C 1.034 2.036 -1.185
C -0.066 0.961 -1.321
C -2.565 -1.593 1.686
H 4.353 0.442 -3.743
C 4.065 0.209 -2.720
C 1.874 -2.037 0.006
C 3.661 1.512 -1.952
C 2.823 -0.742 -2.709
H 2.285 -0.699 -3.654
SMILES: CC(C)N(CO[C@H]1C[C@H]2CCC[C@]2(C(C)C)O1)c1nnc[nH]1

50
C16H28N4O2
H -0.036 2.072 -2.033
H 1.344 -1.796 -3.475
N -2.060 -1.504 0.792
H 0.095 -0.799 1.827
H -3.131 2.504 1.437
N -1.532 0.437 2.104
C -2.349 -0.631 1.803
C -2.156 1.048 4.434
H 1.818 -2.558 -1.157
H -1.125 1.012 -0.235
H 2.788 0.604 -3.774
C 0.693 -1.039 -3.038
H 3.346 -1.818 -3.033
H 4.089 -0.665 -1.925
C 2.689 -1.287 0.323
H -3.197 -3.198 0.103
H 2.709 1.034 -1.388
C 1.251 -0.584 -1.673
H -2.959 0.319 4.510
H -1.294 -1.433 0.132
O 0.139 -0.478 -0.744
C -0.047 0.851 -0.283
H 3.097 -0.282 0.431
H 1.846 -1.378 0.999
C 1.758 0.862 -1.889
H -1.208 2.257 2.939
C 2.290 -1.570 -1.120
H -0.288 -1.492 -2.901
H 1.068 2.624 -0.771
C 3.550 -1.612 -1.984
C 0.671 0.207 -3.927
H 0.749 -0.027 -4.987
O 0.499 1.049 0.993
H -2.386 1.899 5.075
C -3.276 2.153 2.458
C -0.115 0.256 2.004
C 0.669 1.745 -1.270
H 3.455 -1.996 0.638
C -2.004 1.511 2.990
H 1.821 2.075 -3.711
H 0.378 0.568 2.924
N -3.488 -0.945 2.372
C 1.852 1.029 -3.407
C -3.117 -2.369 0.783
H -3.538 3.007 3.082
H 4.219 -2.390 -1.619
H -4.099 1.443 2.476
H -1.234 0.591 4.796
N -3.982 -2.060 1.704
H -0.261 0.756 -3.785
SMILES: CC(C)N(CO[C@H]1C[C@@H]2CCC[C@]2(C(C)C)O1)c1nnc[nH]1